Tautomeric equilibria (calculated, gas phase, 298.15 K, ±0.9 kcal/mol):

tautomer A                                  tautomer B                                  ΔH (A to B) (kcal/mol)  ΔG (A to B) (kcal/mol)
C=C(O)NC1(S(N)(=O)=O)Cc2c1nnnc2[Si](C)(C)C  CC(=O)NC1(S(N)(=O)=O)Cc2c1nnnc2[Si](C)(C)C  -25.8                   -26.1
CC(O)=NC1(S(N)(=O)=O)Cc2c1nnnc2[Si](C)(C)C  CC(=O)NC1(S(N)(=O)=O)Cc2c1nnnc2[Si](C)(C)C  -9.7                    -10.5
CC(O)=NC1([Si](C)(C)CN(N)CN)OCOC2CCCC21     CC(=O)NC1([Si](C)(C)CN(N)CN)OCOC2CCCC21     -12.3                   -12.3
C=C(O)NC1([Si](C)(C)CN(N)CN)OCOC2CCCC21     CC(=O)NC1([Si](C)(C)CN(N)CN)OCOC2CCCC21     -26.7                   -28.2
C=C(O)NC12CCCCCNC1CCC2                      CC(=O)NC12CCCCCNC1CCC2                      -26.9                   -28.3
CC(O)=NC12CCCCCNC1CCC2                      CC(=O)NC12CCCCCNC1CCC2                      -18.3                   -20.1